## Bonds broken and formed (calculated, gas phase, 298.15 K, bond dissociation enthalpies in kJ/mol, from a machine-learned potential, ±2 kJ/mol)

CC1([Si](C)(C)C)CC1 + C -> CC + C[Si](C)(C)C1CC1
Broken: C-C in CC1([Si](C)(C)C)CC1 383.1, C-H in C 438.0
Formed: C-C in CC 376.5, C-H in C[Si](C)(C)C1CC1 427.2
ΔH = 821.1 - 803.7 = 17.4 kJ/mol

CNc1nnc(OC)o1 + CCl -> COc1nnc(C)o1 + CNCl
Broken: C-N in CNc1nnc(OC)o1 473.3, C-Cl in CCl 349.7
Formed: C-C in COc1nnc(C)o1 485.9, N-Cl in CNCl 248.8
ΔH = 823.0 - 734.7 = 88.3 kJ/mol

CCCC + ClCl -> CCCCl + CCl
Broken: C-C in CCCC 373.9, Cl-Cl in ClCl 242.0
Formed: C-Cl in CCCCl 356.2, C-Cl in CCl 349.7
ΔH = 615.9 - 705.9 = -90.0 kJ/mol